## Computed reaction enthalpies from bond strengths (gas phase, 298.15 K, bond dissociation enthalpies in kcal/mol, from a machine-learned potential, ±0.5 kcal/mol)

CSc1csc(CO)n1 + ClCl -> Cl + CSc1csc(C(O)Cl)n1; broken H-C in CSc1csc(CO)n1 78.7, Cl-Cl in ClCl 57.8; formed H-Cl in Cl 103.0, C-Cl in CSc1csc(C(O)Cl)n1 65.1; ΔH 136.5 - 168.1 = -31.6 kcal/mol